Computed binding of pairs of molecules (gas phase, best geometry found, against the relaxed molecules far apart, ±0.4 kJ/mol):

| pair | interaction energy (kJ/mol) | closest contact |
| --- | --- | --- |
| CN(C)[P@@H]CCl with Clc1ccccc1 | -15 | H···C 2.88 Å |
| O=c1cc[nH]c(=O)[nH]1 with CCCC | -17 | H···H 2.73 Å |
| CC/C=C/S with Cl | -18 | S···H 2.42 Å |
| BCCC(=O)O with C#C | -20 | H···C 2.28 Å |
| [SiH3][C@@H](Br)CBr with c1cnc[nH]1 | -27 | H···N 2.50 Å |
| CC#CCF with Oc1ccccc1 | -31 | F···H 1.98 Å |
| NC(=O)NC=O with CO | -41 | O···H 1.92 Å |
| N/C=C/C(N)=O with O | -44 | O···H 1.82 Å |